## Proton affinities (calculated, gas phase, 298.15 K, ±2 kJ/mol)

### NC(=S)Nc1ccco1

ion formed	atom	proton affinity (kJ/mol)
NC(=[SH+])Nc1ccco1	S	909

### CCCC(=O)CCO

ion formed	atom	proton affinity (kJ/mol)
CCCC(=[OH+])CCO	O	834

### N#CC1CCCC(N)N1

ion formed	atom	proton affinity (kJ/mol)
N#CC1CCCC(N)[NH2+]1	N	910
N#CC1CCCC([NH3+])N1	N	905
[NH+]#CC1CCCC(N)N1	N	809

### COCC=NCSC

ion formed	atom	proton affinity (kJ/mol)
COCC=[NH+]CSC	N	956
COCC=NC[SH+]C	S	851

### CCC(=O)N(C)CSC

ion formed	atom	proton affinity (kJ/mol)
CCC(=[OH+])N(C)CSC	O	911
CCC(=O)N(C)C[SH+]C	S	864

### COCNC(=O)CSC

ion formed	atom	proton affinity (kJ/mol)
COCNC(=[OH+])CSC	O	900

### c1snc2c1NCCC2

ion formed	atom	proton affinity (kJ/mol)
c1s[nH+]c2c1NCCC2	N	925
c1snc2c1[NH2+]CCC2	N	895